## Bonds broken and formed (computed, gas phase, 298.15 K, bond dissociation enthalpies in kJ/mol, from a machine-learned potential, ±2 kJ/mol)

O=CN(O)c1nccs1 + water (O) -> O=C(O)N(O)c1nccs1 + hydrogen ([H][H])
Broken: C-H in O=CN(O)c1nccs1 408, O-H in water (O) 496
Formed: C-O in O=C(O)N(O)c1nccs1 470, H-H in hydrogen ([H][H]) 435
ΔH = 904 - 905 = -1 kJ/mol